Conformers (computed, gas phase, atoms numbered as in the SMILES, hydrogens last, ±0.004 eV)

CC(=O)O/C=C/C=C/C=C\S(C)(=O)=O

conformer	shape	relative energy (eV)
1	C1-C2-O4-C5 -179°; C2-O4-C5-C6 -178°; C5-C6-C7-C8 -179°; C7-C8-C9-C10 -177°; C9-C10-S11-C12 93°	0.000
2	C1-C2-O4-C5 -179°; C2-O4-C5-C6 -179°; C5-C6-C7-C8 -180°; C7-C8-C9-C10 -178°; C9-C10-S11-C12 87°	0.000
3	C1-C2-O4-C5 -179°; C2-O4-C5-C6 -178°; C5-C6-C7-C8 -180°; C7-C8-C9-C10 179°; C9-C10-S11-C12 179°	0.086
4	C1-C2-O4-C5 -177°; C2-O4-C5-C6 -172°; C5-C6-C7-C8 27°; C7-C8-C9-C10 176°; C9-C10-S11-C12 -82°	0.144
5	C1-C2-O4-C5 -178°; C2-O4-C5-C6 -176°; C5-C6-C7-C8 -8°; C7-C8-C9-C10 179°; C9-C10-S11-C12 -88°	0.155

CC(=O)O/C=C/C=C\C=C/S(C)(=O)=O

conformer	shape	relative energy (eV)
1	C1-C2-O4-C5 -179°; C2-O4-C5-C6 -179°; C5-C6-C7-C8 -180°; C7-C8-C9-C10 174°; C9-C10-S11-C12 -80°	0.000
2	C1-C2-O4-C5 -179°; C2-O4-C5-C6 -180°; C5-C6-C7-C8 -38°; C7-C8-C9-C10 164°; C9-C10-S11-C12 -74°	0.115
3	C1-C2-O4-C5 179°; C2-O4-C5-C6 -2°; C5-C6-C7-C8 179°; C7-C8-C9-C10 173°; C9-C10-S11-C12 -78°	0.123
4	C1-C2-O4-C5 178°; C2-O4-C5-C6 177°; C5-C6-C7-C8 40°; C7-C8-C9-C10 -171°; C9-C10-S11-C12 -97°	0.138
5	C1-C2-O4-C5 179°; C2-O4-C5-C6 1°; C5-C6-C7-C8 180°; C7-C8-C9-C10 180°; C9-C10-S11-C12 180°	0.204